Electron affinities of radicals (computed, gas phase, 298.15 K, ±0.019 eV)

radical: anion | electron affinity (eV)
[O]c1csc(Br)n1: [O-]c1csc(Br)n1 | 2.530